# Computed geometry and vibrations (gas phase, Å, at the energy minimum)

## CS[C@@H]1CC[C@@H]2C[C@H]3CCC[C@H]3OCC[C@]2(C[C@H]2CSCN2)C1, C19H33NOS2

56
C19H33NOS2
C 4.8031 0.6914 -1.5810
S 3.7608 2.1594 -1.5753
C 2.1496 1.4102 -1.2329
C 1.0678 2.4379 -1.5825
C -0.2414 2.1237 -0.8421
C -0.3664 0.6220 -0.5721
C -1.8265 0.1918 -0.3857
C -2.6961 0.9290 0.6349
C -4.1803 0.9010 0.2200
C -4.9593 0.8456 1.5305
C -4.1167 -0.1245 2.3476
C -2.6828 0.3169 2.0703
O -1.8109 -0.7874 2.2177
C -0.5540 -0.4354 2.7551
C 0.2714 0.5517 1.9409
C 0.6794 0.1906 0.4935
C 0.9614 -1.3231 0.4371
C 1.7528 -1.8851 -0.7369
C 2.1726 -3.3415 -0.4619
S 2.5394 -4.0747 -2.0803
C 1.8180 -2.6072 -2.9559
N 1.0320 -1.8630 -2.0071
C 1.9853 0.9905 0.2220
H 5.8178 1.0240 -1.7868
H 4.7926 0.1877 -0.6159
H 4.4940 -0.0001 -2.3634
H 2.0516 0.5467 -1.8933
H 1.4173 3.4378 -1.3132
H 0.9109 2.4367 -2.6614
H -1.0922 2.4674 -1.4337
H -0.2797 2.6808 0.0969
H -0.0547 0.1239 -1.4924
H -2.2961 0.3448 -1.3624
H -1.8876 -0.8799 -0.1852
H -2.3758 1.9713 0.6974
H -4.3746 -0.0151 -0.3448
H -4.4463 1.7418 -0.4198
H -5.9910 0.5213 1.4057
H -4.9738 1.8289 2.0069
H -4.3449 -0.1421 3.4116
H -4.2357 -1.1384 1.9590
H -2.3950 1.0876 2.7941
H -0.0194 -1.3755 2.8793
H -0.6965 -0.0054 3.7545
H 1.1918 0.6880 2.5196
H -0.2200 1.5286 1.9396
H 1.5351 -1.5824 1.3331
H 0.0179 -1.8735 0.5159
H 2.6692 -1.3084 -0.8879
H 1.3602 -3.8884 0.0175
H 3.0542 -3.3868 0.1748
H 2.6374 -1.9905 -3.3200
H 1.2153 -2.9441 -3.7938
H 0.1366 -2.3241 -1.8780
H 2.8427 0.4099 0.5723
H 1.9797 1.9078 0.8175

Vibrational wavenumbers, cm⁻¹: 30, 40, 49, 55, 64, 92, 97, 111, 137, 142, 160, 172, 183, 192, 215, 228, 242, 264, 287, 293, 307, 339, 344, 361, 391, 409, 430, 445, 468, 485, 505, 520, 541, 559, 577, 609, 619, 668, 698, 704, 739, 768, 774, 791, 834, 843, 849, 861, 867, 875, 889, 899, 913, 934, 938, 943, 948, 951, 972, 978, 989, 1008, 1015, 1026, 1028, 1038, 1046, 1062, 1073, 1086, 1107, 1117, 1122, 1131, 1136, 1153, 1157, 1165, 1171, 1180, 1188, 1204, 1207, 1230, 1239, 1245, 1250, 1260, 1283, 1285, 1291, 1305, 1308, 1313, 1318, 1321, 1329, 1334, 1337, 1347, 1351, 1355, 1356, 1363, 1374, 1380, 1387, 1390, 1396, 1399, 1412, 1418, 1428, 1435, 1467, 1474, 1476, 1477, 1486, 1488, 1489, 1490, 1493, 1497, 1498, 1505, 1512, 1512, 1514, 2983, 2996, 3006, 3010, 3012, 3020, 3026, 3026, 3035, 3035, 3036, 3040, 3045, 3047, 3050, 3050, 3055, 3057, 3058, 3067, 3068, 3069, 3070, 3093, 3095, 3102, 3103, 3112, 3115, 3118, 3139, 3144, 3483
Zero-point energy: 1323 kJ/mol
Entropy at 298.15 K (vibrations below 60 cm^-1 counted as 60): 656.6 J/(mol K)
Rotational constants (GHz): 0.302, 0.146, 0.118

## OB(O)[C@@H]1CS[C@@H](/N=N/c2ccccn2)C[C@@H]1O, C10H14BN3O3S

32
C10H14BN3O3S
O 0.9248 -1.8001 -4.3986
B 1.2989 -1.9098 -3.0846
O 1.7402 -3.1145 -2.6445
C 1.1200 -0.6045 -2.1965
C 1.9272 -0.5822 -0.8983
S 1.4583 -1.8937 0.2643
C -0.3331 -1.6431 0.3164
N -0.8269 -0.5351 1.1497
N 0.0428 0.2413 1.5656
C -0.5001 1.3323 2.3236
C 0.2242 1.7297 3.4422
C -0.2786 2.7775 4.1983
C -1.4481 3.3995 3.7788
C -2.0631 2.9450 2.6181
N -1.6100 1.9192 1.8938
C -0.9760 -1.4834 -1.0648
C -0.3658 -0.3554 -1.8918
O -1.1241 -0.1574 -3.0716
H 1.0054 -2.6381 -4.8613
H 1.8306 -3.1249 -1.6809
H 1.4506 0.2470 -2.8008
H 2.9880 -0.7463 -1.0885
H 1.8190 0.3733 -0.3867
H -0.7298 -2.5433 0.7873
H 1.1382 1.2152 3.6987
H 0.2355 3.1085 5.0890
H -1.8707 4.2282 4.3273
H -2.9601 3.4238 2.2478
H -2.0359 -1.2704 -0.9241
H -0.8909 -2.4287 -1.6050
H -0.4532 0.5760 -1.3251
H -0.7373 -0.6854 -3.7777

Vibrational wavenumbers, cm⁻¹: 20, 36, 46, 67, 99, 104, 139, 160, 187, 227, 264, 289, 311, 329, 334, 368, 382, 413, 437, 448, 495, 513, 532, 596, 614, 626, 657, 661, 691, 699, 733, 739, 754, 796, 800, 844, 879, 905, 940, 978, 987, 1008, 1013, 1015, 1031, 1039, 1057, 1064, 1093, 1097, 1116, 1118, 1161, 1174, 1206, 1233, 1238, 1241, 1281, 1284, 1293, 1303, 1322, 1329, 1344, 1406, 1424, 1431, 1455, 1466, 1482, 1486, 1496, 1597, 1626, 1637, 3022, 3034, 3047, 3057, 3076, 3104, 3110, 3179, 3196, 3212, 3218, 3676, 3782, 3841
Zero-point energy: 659 kJ/mol
Entropy at 298.15 K (vibrations below 60 cm^-1 counted as 60): 543.0 J/(mol K)
Rotational constants (GHz): 0.925, 0.191, 0.174